**Calculated isomers (isolated molecules, 298.15 K)**

**C4H7NO2S2 (±0.19 kcal/mol)**

isomer	ΔH relative to the lowest isomer listed (kcal/mol)
CS(=O)(=O)/C=C\C=N/S	4.4
CS(=O)(=O)/C=C\C=N\S	1.8
CS(=O)(=O)/C=C/C=N\S	1.7
CS(=O)(=O)/C=C/C=N/S	0.0

**C13H15NO2S (±0.7 kcal/mol)**

isomer	ΔH relative to the lowest isomer listed (kcal/mol)
CS(=O)(=O)/C=C/C=C/C=C/c1ccc(N)cc1	30.6
Nc1ccc(COCOCc2cccs2)cc1	19.0
CO[C@@](O)(Cc1cccs1)c1ccc(N)cc1	3.2
Nc1ccc([C@@H](O)[C@@H](O)Cc2cccs2)cc1	0.0

**C10H11NO4S (±0.3 kcal/mol)**

isomer	ΔH relative to the lowest isomer listed (kcal/mol)
O=C(O)[C@@H](O)Cc1c(S)cccc1/C=N\O	4.2
O=C(O)[C@@H](O)Cc1c(S)cccc1/C=N/O	0.0

**C20H31ClN2S (±0.3 kcal/mol)**

isomer	ΔH relative to the lowest isomer listed (kcal/mol)
Cl[C@@H]1CC[C@@]2(C#C[C@H]3SCC[C@@H]4CCCC[C@@H]43)CCCN[C@H]2NC1	12.8
Cl[C@@H]1CC[C@]2(C#C[C@@H]3SCC[C@@H]4CCCC[C@H]43)CCCN[C@@H]2NC1	3.9
Cl[C@@H]1CC[C@@]2(C#C[C@H]3SCC[C@H]4CCCC[C@@H]43)CCCN[C@H]2NC1	2.7
Cl[C@@H]1CC[C@@]2(C#C[C@@H]3SCC[C@@H]4CCCC[C@H]43)CCCN[C@@H]2NC1	0.0

**C13H14N8O2 (±0.3 kcal/mol)**

isomer	ΔH relative to the lowest isomer listed (kcal/mol)
O=C(C[C@@H]([C@H]1CCOC1)n1cnnc1)c1n[nH]c2cnnnc12	0.1
O=C(C[C@@H]([C@@H]1CCOC1)n1cnnc1)c1n[nH]c2cnnnc12	0.0

**C10H17NOS2 (±0.2 kcal/mol)**

isomer	ΔH relative to the lowest isomer listed (kcal/mol)
ON[C@@]12CCC[C@]13CCSC[C@H]3SC2	31.8
ON[C@@]12CCC[C@]13CCSC[C@@H]3SC2	9.3
ON[C@@]12CCC[C@@]13CCSC[C@H]3SC2	0.8
ON[C@@]12CCC[C@@]13CCSC[C@@H]3SC2	0.0